Geometry and vibrations (computed, isolated molecules, Å, at the energy minimum)

**Cc1cc(C=O)no1, C5H5NO2**

Harmonic vibrations (cm^-1): 103, 129, 166, 188, 341, 343, 491, 640, 656, 664, 781, 824, 950, 1009, 1013, 1025, 1028, 1071, 1154, 1289, 1388, 1420, 1475, 1487, 1505, 1513, 1650, 1762, 2997, 3059, 3130, 3158, 3292
Zero-point energy: 249.4 kJ/mol
Entropy at 298.15 K (vibrations below 60 cm^-1 counted as 60): 353.2 J/(mol K)
Rotational constants (GHz): 6.009, 1.349, 1.109

13
Cc1cc(C=O)no1 C5H5NO2
H 1.50 1.83 -1.78
H 0.28 2.67 -0.81
H -0.95 -3.17 1.09
C 0.56 0.64 -0.30
O -2.55 -1.93 1.11
C -1.38 -2.17 0.92
H -1.58 0.74 0.14
C -0.66 0.20 0.09
C -0.43 -1.16 0.42
O 1.45 -0.37 -0.22
H 1.87 2.30 -0.12
C 1.08 1.94 -0.78
N 0.82 -1.51 0.24

**Nc1cccc(/C=C/C(F)(F)F)c1, C9H8F3N**

Harmonic vibrations (cm^-1): 19, 70, 78, 98, 203, 220, 253, 285, 294, 384, 394, 456, 470, 534, 550, 566, 588, 596, 639, 694, 698, 781, 792, 852, 871, 889, 899, 984, 984, 1000, 1014, 1093, 1137, 1167, 1171, 1187, 1201, 1284, 1311, 1337, 1341, 1357, 1372, 1502, 1533, 1636, 1655, 1672, 1720, 3173, 3177, 3178, 3188, 3204, 3205, 3571, 3675
Zero-point energy: 407.9 kJ/mol
Entropy at 298.15 K (vibrations below 60 cm^-1 counted as 60): 448.7 J/(mol K)
Rotational constants (GHz): 1.867, 0.330, 0.295

21
Nc1cccc(/C=C/C(F)(F)F)c1 C9H8F3N
C -0.38 0.81 1.29
F 1.21 3.53 2.55
C -1.69 -0.81 -0.01
H 1.70 1.25 1.24
H -0.92 -2.55 -2.82
C -0.80 -1.86 -1.99
N 1.43 -1.33 -2.76
F 1.63 1.85 3.83
C 0.78 2.30 2.89
H 1.44 0.32 -0.70
C 0.38 -1.13 -1.86
C 0.52 -0.25 -0.79
H -2.49 -0.69 0.71
H 1.15 -1.66 -3.66
C 0.74 1.39 1.71
C -1.83 -1.70 -1.07
H -2.74 -2.26 -1.19
C -0.50 -0.09 0.14
H -1.30 1.00 1.84
H 2.08 -0.56 -2.83
F -0.41 2.45 3.48

**Nc1cccc(/C=C\C(F)(F)F)c1, C9H8F3N**

Harmonic vibrations (cm^-1): 31, 57, 82, 150, 184, 226, 283, 291, 309, 399, 432, 482, 491, 528, 541, 560, 588, 618, 651, 702, 733, 751, 770, 805, 857, 892, 905, 974, 983, 999, 1015, 1095, 1134, 1162, 1166, 1188, 1195, 1246, 1304, 1315, 1350, 1358, 1455, 1500, 1534, 1636, 1656, 1672, 1704, 3156, 3176, 3187, 3202, 3204, 3208, 3569, 3671
Zero-point energy: 408.7 kJ/mol
Entropy at 298.15 K (vibrations below 60 cm^-1 counted as 60): 442.0 J/(mol K)
Rotational constants (GHz): 1.501, 0.497, 0.412

21
Nc1cccc(/C=C\C(F)(F)F)c1 C9H8F3N
H -1.67 2.29 -0.48
C -0.98 -2.26 0.83
H 1.81 -2.47 -0.85
C 0.05 -1.88 -0.04
C 1.80 2.24 -0.50
H -1.07 -3.29 1.14
N 0.92 -2.84 -0.56
H -2.69 -1.62 1.95
F 2.06 1.47 0.56
F 2.52 3.36 -0.36
H -2.52 0.74 1.22
H 0.92 -0.27 -1.14
F 2.28 1.61 -1.58
C -1.80 0.01 0.87
C -0.76 0.40 0.02
C 0.14 -0.55 -0.44
C -1.89 -1.32 1.28
C 0.35 2.60 -0.63
C -0.70 1.81 -0.38
H 0.19 3.62 -0.94
H 1.03 -3.65 0.02

**C#C[C@]1(CCO)C[C@@](Cl)(OC(F)(F)F)CCS1, C10H12ClF3O2S**

Harmonic vibrations (cm^-1): 41, 49, 67, 70, 116, 125, 151, 157, 176, 191, 222, 230, 250, 285, 315, 321, 376, 394, 412, 423, 449, 471, 477, 490, 536, 579, 609, 616, 635, 650, 658, 704, 709, 726, 799, 821, 880, 900, 927, 945, 976, 1029, 1049, 1062, 1095, 1114, 1121, 1142, 1190, 1194, 1208, 1237, 1255, 1269, 1280, 1307, 1323, 1348, 1359, 1378, 1399, 1407, 1442, 1460, 1470, 1472, 1483, 1513, 2160, 3023, 3036, 3053, 3064, 3065, 3091, 3106, 3111, 3121, 3127, 3454, 3816
Zero-point energy: 560.8 kJ/mol
Entropy at 298.15 K (vibrations below 60 cm^-1 counted as 60): 552.6 J/(mol K)
Rotational constants (GHz): 0.785, 0.217, 0.211

29
C#C[C@]1(CCO)C[C@@](Cl)(OC(F)(F)F)CCS1 C10H12ClF3O2S
H -2.14 -1.74 2.99
H 3.01 -0.97 0.05
C -0.25 -0.21 -0.89
H 1.41 -0.47 1.95
F 3.00 -2.79 -1.68
H -2.00 2.58 1.71
H -1.42 2.20 -0.82
H -3.35 0.70 1.90
H -1.03 -0.86 -1.29
H -2.62 0.91 -0.75
C 1.02 -1.04 -0.74
O 1.29 -1.40 -2.10
O -3.74 1.47 1.48
F 3.41 -0.89 -2.58
C -0.80 0.52 0.34
H 2.62 0.80 1.72
H 2.48 0.51 -0.75
H -3.15 3.11 0.48
Cl 0.68 -2.54 0.18
S 0.51 1.57 1.08
C 2.17 -0.29 -0.08
C -1.77 -1.09 2.24
C 1.77 0.30 1.26
C -1.33 -0.38 1.37
H -0.03 0.55 -1.64
F 2.35 -2.39 -3.69
C -1.91 1.48 -0.16
C 2.50 -1.87 -2.49
C -2.68 2.23 0.93

**CC(=O)OC(O)(O)C[N+](=O)[O-], C4H7NO6**

Harmonic vibrations (cm^-1): 49, 57, 79, 105, 114, 180, 238, 324, 346, 368, 407, 488, 505, 539, 559, 592, 612, 648, 716, 778, 822, 925, 954, 963, 1035, 1070, 1075, 1130, 1191, 1254, 1295, 1334, 1384, 1413, 1418, 1469, 1478, 1487, 1509, 1622, 1799, 3068, 3122, 3144, 3185, 3209, 3708, 3720
Zero-point energy: 343.8 kJ/mol
Entropy at 298.15 K (vibrations below 60 cm^-1 counted as 60): 438.1 J/(mol K)
Rotational constants (GHz): 1.786, 0.809, 0.681

18
CC(=O)OC(O)(O)C[N+](=O)[O-] C4H7NO6
H -1.45 1.43 0.64
H 1.09 -2.67 2.31
O -0.53 1.65 0.81
N -1.63 0.48 -1.72
H 0.37 0.68 -2.26
O 1.52 -0.18 1.92
C -0.31 1.14 -1.56
H 1.84 1.37 0.73
O -2.49 0.70 -0.86
O -1.80 -0.22 -2.69
H 0.98 -2.89 0.55
H -0.48 -2.53 1.47
C 0.83 -0.88 1.21
C 0.22 1.00 -0.14
C 0.59 -2.34 1.41
H -0.45 2.20 -1.78
O 0.19 -0.43 0.11
O 1.49 1.50 -0.16

**C=C(C)C[C@H](F)CCO, C7H13FO**

Harmonic vibrations (cm^-1): 45, 54, 93, 152, 171, 212, 250, 311, 342, 405, 426, 440, 451, 499, 653, 745, 783, 836, 890, 912, 917, 948, 985, 1024, 1054, 1077, 1084, 1111, 1141, 1211, 1254, 1263, 1311, 1328, 1368, 1390, 1393, 1421, 1430, 1447, 1451, 1466, 1472, 1489, 1502, 1521, 1703, 2993, 3032, 3038, 3042, 3053, 3086, 3100, 3102, 3103, 3130, 3140, 3229, 3837
Zero-point energy: 504.3 kJ/mol
Entropy at 298.15 K (vibrations below 60 cm^-1 counted as 60): 420.0 J/(mol K)
Rotational constants (GHz): 2.643, 0.915, 0.869

22
C=C(C)C[C@H](F)CCO C7H13FO
H 1.25 -1.91 2.63
H 0.61 0.31 3.18
H -2.23 1.66 -0.93
H 1.97 -0.72 -0.73
C 1.20 -0.34 1.22
C -0.87 -0.50 -0.99
H -0.48 -1.44 -1.40
H -1.74 0.28 -2.80
H 2.17 0.94 -0.19
H 1.83 -2.33 0.92
H -0.35 1.01 1.86
C 1.44 -1.59 1.61
H -1.18 -0.69 0.03
C 1.48 0.09 -0.19
C 0.27 0.50 -1.01
H -2.75 -0.89 -1.96
C -2.07 -0.05 -1.81
C 0.65 0.69 2.16
F -0.21 1.74 -0.53
H 0.57 0.70 -2.04
O -2.84 0.95 -1.18
H 1.28 1.59 2.15